Calculated vibrations (gas phase, harmonic)

C[S@](=O)[P@@H]CC#N, C3H6NOPS:

Harmonic vibrations (cm^-1): 55, 88, 164, 204, 227, 233, 306, 363, 374, 415, 484, 679, 685, 775, 813, 874, 955, 978, 994, 1090, 1199, 1242, 1339, 1446, 1452, 1478, 2293, 2414, 3017, 3047, 3116, 3156, 3159
Zero-point energy: 2.425 eV
Entropy at 298.15 K (vibrations below 60 cm^-1 counted as 60): 388.5 J/(mol K)
Rotational constants (GHz): 2.571, 1.331, 1.162

C[S@](=O)[P@H]C[C@H]1CO1, C4H9O2PS:

Harmonic vibrations (cm^-1): 49, 61, 93, 146, 190, 206, 245, 291, 339, 378, 427, 443, 681, 687, 758, 767, 828, 866, 939, 952, 957, 968, 1077, 1090, 1109, 1162, 1186, 1232, 1255, 1293, 1330, 1430, 1452, 1460, 1476, 1532, 2399, 3043, 3044, 3098, 3110, 3151, 3157, 3174, 3206
Zero-point energy: 3.517 eV
Entropy at 298.15 K (vibrations below 60 cm^-1 counted as 60): 417.1 J/(mol K)
Rotational constants (GHz): 2.981, 0.806, 0.727